Bond strengths (computed, gas phase, 298.15 K, some bonds left out, ±0.02 eV)

**CC(=O)Oc1ccc2cc(S)oc2c1**

bond  radicals formed                    bond dissociation enthalpy (eV)
C-H   CC(=O)Oc1ccc2[c]c(S)oc2c1 + [H]    5.232
C-H   CC(=O)Oc1[c]c2oc(S)cc2cc1 + [H]    5.088
C-H   CC(=O)Oc1[c]cc2cc(S)oc2c1 + [H]    4.961
C-H   CC(=O)Oc1c[c]c2cc(S)oc2c1 + [H]    4.939
C-O   CC([O])=O + Sc1cc2cc[c]cc2o1       4.323
C-H   [CH2]C(=O)Oc1ccc2cc(S)oc2c1 + [H]  4.274
C-S   CC(=O)Oc1ccc2c[c]oc2c1 + [SH]      4.111
C-C   [CH3] + O=[C]Oc1ccc2cc(S)oc2c1     4.044
S-H   CC(=O)Oc1ccc2cc([S])oc2c1 + [H]    3.171

**C=CC(=O)CB(O)O**

bond  radicals formed          bond dissociation enthalpy (eV)
B-O   C=CC(=O)C[B]O + [OH]     6.700
O-H   C=CC(=O)CB([O])O + [H]   5.205
C-H   [CH]=CC(=O)CB(O)O + [H]  4.824
C-H   C=[C]C(=O)CB(O)O + [H]   4.701
C-B   [CH2]C(=O)C=C + O[B]O    4.484
C-C   [CH]=C + O=[C]CB(O)O     4.201
C-H   C=CC(=O)[CH]B(O)O + [H]  4.000
C-C   C=C[C]=O + [CH2]B(O)O    3.664

**COC(=O)C(CO)C(O)c1snc(C(=O)Oc2cnsn2)c1F**

bond  radicals formed                                    bond dissociation enthalpy (eV)
C-F   COC(=O)C(CO)C(O)c1[c]c(C(=O)Oc2cnsn2)ns1 + [F]     5.309
C-H   COC(=O)C(CO)C(O)c1snc(C(=O)Oc2[c]nsn2)c1F + [H]    4.958
O-H   COC(=O)C(CO)C([O])c1snc(C(=O)Oc2cnsn2)c1F + [H]    4.722
O-H   COC(=O)C(C[O])C(O)c1snc(C(=O)Oc2cnsn2)c1F + [H]    4.641
C-O   C[O] + O=[C]C(CO)C(O)c1snc(C(=O)Oc2cnsn2)c1F       4.534
C-C   COC(=O)C([CH]O)CO + O=C(Oc1cnsn1)c1ns[c]c1F        4.506
C-C   COC(=O)C(CO)C(O)c1sn[c]c1F + O=[C]Oc1cnsn1         4.409
C-H   [CH2]OC(=O)C(CO)C(O)c1snc(C(=O)Oc2cnsn2)c1F + [H]  4.372
C-O   COC(=O)C(CO)C(O)c1snc(C([O])=O)c1F + [c]1cnsn1     4.366
C-H   COC(=O)[C](CO)C(O)c1snc(C(=O)Oc2cnsn2)c1F + [H]    4.224
C-O   [CH2]C(C(=O)OC)C(O)c1snc(C(=O)Oc2cnsn2)c1F + [OH]  4.102
C-H   COC(=O)C([CH]O)C(O)c1snc(C(=O)Oc2cnsn2)c1F + [H]   4.099
C-C   CO[C]=O + O=C(Oc1cnsn1)c1nsc(C(O)[CH]CO)c1F        4.094
C-O   [CH3] + [O]C(=O)C(CO)C(O)c1snc(C(=O)Oc2cnsn2)c1F   3.888
C-O   COC(=O)C([CH]c1snc(C(=O)Oc2cnsn2)c1F)CO + [OH]     3.776
C-C   COC(=O)[CH]C(O)c1snc(C(=O)Oc2cnsn2)c1F + [CH2]O    3.632
C-H   COC(=O)C(CO)[C](O)c1snc(C(=O)Oc2cnsn2)c1F + [H]    3.532
C-O   COC(=O)C(CO)C(O)c1snc([C]=O)c1F + [O]c1cnsn1       3.259
C-C   COC(=O)[CH]CO + O=C(Oc1cnsn1)c1nsc([CH]O)c1F       3.018

**CS(=O)C(F)Cl**

bond  radicals formed         bond dissociation enthalpy (eV)
C-F   CS(=O)[CH]Cl + [F]      4.641
C-H   [CH2]S(=O)C(F)Cl + [H]  4.428
C-H   CS(=O)[C](F)Cl + [H]    4.238
C-Cl  CS(=O)[CH]F + [Cl]      3.610
C-S   [CH3] + O=[S]C(F)Cl     2.402
C-S   C[S]=O + F[CH]Cl        2.108

**CCOC(=O)c1cccc(Cc2ccccc2)c1**

bond  radicals formed                         bond dissociation enthalpy (eV)
C-H   CCOC(=O)c1[c]ccc(Cc2ccccc2)c1 + [H]     4.944
C-H   CCOC(=O)c1[c]c(Cc2ccccc2)ccc1 + [H]     4.925
C-H   CCOC(=O)c1cccc(Cc2cc[c]cc2)c1 + [H]     4.897
C-H   CCOC(=O)c1c[c]cc(Cc2ccccc2)c1 + [H]     4.890
C-H   CCOC(=O)c1cccc(Cc2[c]cccc2)c1 + [H]     4.883
C-H   CCOC(=O)c1cc[c]c(Cc2ccccc2)c1 + [H]     4.883
C-H   CCOC(=O)c1cccc(Cc2c[c]ccc2)c1 + [H]     4.876
C-C   CCO[C]=O + [c]1cccc(Cc2ccccc2)c1        4.658
C-H   [CH2]COC(=O)c1cccc(Cc2ccccc2)c1 + [H]   4.456
C-O   CC[O] + O=[C]c1cccc(Cc2ccccc2)c1        4.357
C-H   C[CH]OC(=O)c1cccc(Cc2ccccc2)c1 + [H]    4.234
C-C   CCOC(=O)c1c[c]ccc1 + [CH2]c1ccccc1      3.944
C-C   [CH2]c1cccc(C(=O)OCC)c1 + [c]1ccccc1    3.941
C-C   [CH3] + [CH2]OC(=O)c1cccc(Cc2ccccc2)c1  3.903
C-O   [CH2]C + [O]C(=O)c1cccc(Cc2ccccc2)c1    3.875
C-H   CCOC(=O)c1cccc([CH]c2ccccc2)c1 + [H]    3.612

**O=C(Nc1cccc([N+](=O)[O-])c1)c1ccc2nc[nH]c2c1**

bond  radicals formed                                       bond dissociation enthalpy (eV)
C-H   O=C(Nc1cc[c]c([N+](=O)[O-])c1)c1ccc2nc[nH]c2c1 + [H]  5.040
C-H   O=C(Nc1cccc([N+](=O)[O-])c1)c1ccc2n[c][nH]c2c1 + [H]  5.036
C-H   O=C(Nc1[c]c([N+](=O)[O-])ccc1)c1ccc2nc[nH]c2c1 + [H]  5.025
C-H   O=C(Nc1cccc([N+](=O)[O-])c1)c1c[c]c2nc[nH]c2c1 + [H]  4.985
C-H   O=C(Nc1[c]ccc([N+](=O)[O-])c1)c1ccc2nc[nH]c2c1 + [H]  4.934
C-H   O=C(Nc1c[c]cc([N+](=O)[O-])c1)c1ccc2nc[nH]c2c1 + [H]  4.914
C-H   O=C(Nc1cccc([N+](=O)[O-])c1)c1[c]c2[nH]cnc2cc1 + [H]  4.853
C-H   O=C(Nc1cccc([N+](=O)[O-])c1)c1[c]cc2nc[nH]c2c1 + [H]  4.791
C-N   [NH]C(=O)c1ccc2nc[nH]c2c1 + O=[N+]([O-])c1c[c]ccc1    4.744
C-C   O=[C]Nc1cccc([N+](=O)[O-])c1 + [c]1ccc2nc[nH]c2c1     4.472
N-H   O=C(Nc1cccc([N+](=O)[O-])c1)c1ccc2c(c1)[N]C=N2 + [H]  4.448
N-H   O=C([N]c1cccc([N+](=O)[O-])c1)c1ccc2nc[nH]c2c1 + [H]  4.215
C-N   O=[C]c1ccc2nc[nH]c2c1 + [NH]c1cccc([N+](=O)[O-])c1    3.664

**CSCCOS(C)(=O)=O**

bond  radicals formed             bond dissociation enthalpy (eV)
C-H   [CH2]S(=O)(=O)OCCSC + [H]   4.541
C-H   CSC[CH]OS(C)(=O)=O + [H]    4.232
C-H   [CH2]SCCOS(C)(=O)=O + [H]   4.091
C-H   CS[CH]COS(C)(=O)=O + [H]    3.975
C-O   [CH2]CSC + CS([O])(=O)=O    3.810
C-C   [CH2]SC + [CH2]OS(C)(=O)=O  3.620
O-S   CSCC[O] + C[S](=O)=O        3.545
C-S   CSCCO[S](=O)=O + [CH3]      3.314
C-S   [CH3] + CS(=O)(=O)OCC[S]    3.232
C-S   C[S] + [CH2]COS(C)(=O)=O    3.231

**[O-][N+]#CC1CC1**

bond  radicals formed           bond dissociation enthalpy (eV)
C-H   [O-][N+]#CC1[CH]C1 + [H]  4.790
C-C   [C]#[N+][O-] + [CH]1CC1   4.577
C-H   [O-][N+]#C[C]1CC1 + [H]   4.237